A distorted molecule, calculated positions (Å) and forces (kJ/mol/Å, ±0.9). Atoms in the order of the SMILES, hydrogens last

# O=C(/C=C\[C@H](O)OC(F)(F)F)OC(F)(F)F

Energy above the relaxed shape: 122.2 kJ/mol

20
positions, forces
O 1.256 -1.073 -0.254 -57.2 187.3 20.0
C 1.391 0.138 -0.327 150.0 -97.9 -7.7
C 0.815 1.281 0.447 428.2 -108.0 -336.6
C -0.219 1.237 1.143 -710.8 -180.4 316.5
C -1.245 -0.040 1.332 213.9 199.1 -89.2
O -0.635 -1.176 1.827 10.1 10.0 -171.0
O -1.875 -0.098 0.015 33.1 -136.7 103.2
C -3.179 -0.595 0.059 276.9 209.1 -17.9
F -3.510 -0.767 -1.179 -88.4 -48.1 -83.2
F -3.277 -1.694 0.744 -57.0 -45.0 38.9
F -3.895 0.389 0.589 -121.6 -40.3 40.5
O 2.374 0.694 -1.165 104.0 -127.7 -61.9
C 3.174 -0.263 -1.923 -222.1 289.1 -218.6
F 4.107 0.470 -2.667 -188.8 -135.6 175.7
F 3.726 -1.136 -1.216 161.7 -106.1 143.2
F 2.342 -0.884 -2.772 70.7 56.0 -1.5
H 1.335 2.188 0.313 56.2 78.2 -23.0
H -0.688 2.144 1.535 50.5 -21.8 14.5
H -1.976 0.272 2.028 -71.1 16.3 76.9
H 0.014 -1.426 1.119 -38.0 2.7 81.3